# Calculated deprotonation enthalpies (isolated molecules, 298.15 K, from a machine-learned potential, ±0.02 eV)

## CCN1CC(C(N)=O)CC1=O

| ion formed | atom | deprotonation enthalpy (eV) |
| --- | --- | --- |
| CCN1CC(C([NH-])=O)CC1=O | N | 15.181 |
| CCN1CC(C(N)=O)[CH-]C1=O | C | 15.716 |
| CCN1C[C-](C(N)=O)CC1=O | C | 15.772 |

## CC(=O)c1nc(O)co1

| ion formed | atom | deprotonation enthalpy (eV) |
| --- | --- | --- |
| CC(=O)c1nc([O-])co1 | O | 14.704 |
| [CH2-]C(=O)c1nc(O)co1 | C | 15.468 |